**Conformers, computed (gas phase, atoms numbered as in the SMILES, hydrogens last, ±0.1 kcal/mol)**

CCN(C)[C@@H](CS(C)(=O)=O)n1nnnc1C=O:

conformer: shape | energy above the lowest (kcal/mol)
1: C1-C2-N3-C4 64°; C2-N3-C5-C6 170°; N3-C5-C6-S7 -153°; C5-C6-S7-C8 -171°; N3-C5-N11-N12 -75° | 0.00
2: C1-C2-N3-C4 -72°; C2-N3-C5-C6 -61°; N3-C5-C6-S7 -153°; C5-C6-S7-C8 -171°; N3-C5-N11-N12 -75° | 0.09
3: C1-C2-N3-C4 -172°; C2-N3-C5-C6 77°; N3-C5-C6-S7 -152°; C5-C6-S7-C8 -169°; N3-C5-N11-N12 -86° | 1.81
4: C1-C2-N3-C4 -63°; C2-N3-C5-C6 83°; N3-C5-C6-S7 -155°; C5-C6-S7-C8 -167°; N3-C5-N11-N12 -93° | 1.82
5: C1-C2-N3-C4 66°; C2-N3-C5-C6 -41°; N3-C5-C6-S7 -71°; C5-C6-S7-C8 -163°; N3-C5-N11-N12 -101° | 1.93

CCN(C)[C@@]1(/N=N/c2cccs2)C[C@@H]1P(C)C:

1: C1-C2-N3-C4 -61°; C2-N3-C5-N6 -74°; N3-C5-N6-N7 172°; N6-N7-C8-C9 180°; C13-C14-P15-C16 30° | 0.00
2: C1-C2-N3-C4 -175°; C2-N3-C5-N6 55°; N3-C5-N6-N7 117°; N6-N7-C8-C9 179°; C13-C14-P15-C16 -27° | 0.83
3: C1-C2-N3-C4 69°; C2-N3-C5-N6 -66°; N3-C5-N6-N7 148°; N6-N7-C8-C9 -4°; C13-C14-P15-C16 100° | 0.95
4: C1-C2-N3-C4 -174°; C2-N3-C5-N6 53°; N3-C5-N6-N7 146°; N6-N7-C8-C9 -3°; C13-C14-P15-C16 89° | 1.89

CCN(C)[C@@]12CCC[C@@H]1[C@H]2O[C@@]1(C(C)=O)C[C@@H]1CN:

1: C1-C2-N3-C4 61°; C2-N3-C5-C6 -77°; C9-C10-O11-C12 133°; C10-O11-C12-C13 -107°; O11-C12-C13-C14 -27°; hydrogen bond N19-H···O15 2.21 Å | 0.00
2: C1-C2-N3-C4 -60°; C2-N3-C5-C6 53°; C9-C10-O11-C12 144°; C10-O11-C12-C13 -114°; O11-C12-C13-C14 -23° | 0.00
3: C1-C2-N3-C4 -50°; C2-N3-C5-C6 -66°; C9-C10-O11-C12 -58°; C10-O11-C12-C13 95°; O11-C12-C13-C14 28° | 1.97
4: C1-C2-N3-C4 63°; C2-N3-C5-C6 -72°; C9-C10-O11-C12 134°; C10-O11-C12-C13 -106°; O11-C12-C13-C14 -27° | 2.57
5: C1-C2-N3-C4 70°; C2-N3-C5-C6 88°; C9-C10-O11-C12 -90°; C10-O11-C12-C13 165°; O11-C12-C13-C14 -23° | 3.84

CCN(C)[C@@]12CCCC[C@@H]3N[C@@H](S)O[C@@]31CC[C@@H]2C(C)=O:

1: C1-C2-N3-C4 78°; C2-N3-C5-C6 64°; N11-C12-S13-H41 -73°; C17-C18-C19-C20 -33° | 0.00
2: C1-C2-N3-C4 78°; C2-N3-C5-C6 64°; N11-C12-S13-H41 -170°; C17-C18-C19-C20 -35° | 0.32
3: C1-C2-N3-C4 -58°; C2-N3-C5-C6 -151°; N11-C12-S13-H41 -169°; C17-C18-C19-C20 -5° | 1.41
4: C1-C2-N3-C4 64°; C2-N3-C5-C6 73°; N11-C12-S13-H41 140°; C17-C18-C19-C20 174° | 1.85
5: C1-C2-N3-C4 -51°; C2-N3-C5-C6 65°; N11-C12-S13-H41 -70°; C17-C18-C19-C20 -2° | 2.43

CCN(C)[C@@]12CCCC[C@@H]3N[C@@H](S)O[C@@]31CC[C@H]2C(C)=O:

1: C1-C2-N3-C4 78°; C2-N3-C5-C6 52°; N11-C12-S13-H41 -70°; C17-C18-C19-C20 -144° | 0.00
2: C1-C2-N3-C4 -66°; C2-N3-C5-C6 -174°; N11-C12-S13-H41 -71°; C17-C18-C19-C20 -142° | 0.46
3: C1-C2-N3-C4 -69°; C2-N3-C5-C6 -171°; N11-C12-S13-H41 -161°; C17-C18-C19-C20 13° | 1.60
4: C1-C2-N3-C4 71°; C2-N3-C5-C6 -96°; N11-C12-S13-H41 -74°; C17-C18-C19-C20 -150° | 3.53
5: C1-C2-N3-C4 74°; C2-N3-C5-C6 -99°; N11-C12-S13-H41 -156°; C17-C18-C19-C20 -149° | 3.72

CCN(C)[C@@]12CCCC[C@@H]3N[C@H](S)O[C@]31CC[C@@H]2C(C)=O:

1: C1-C2-N3-C4 -83°; C2-N3-C5-C6 167°; N11-C12-S13-H41 70°; C17-C18-C19-C20 138° | 0.00
2: C1-C2-N3-C4 -80°; C2-N3-C5-C6 161°; N11-C12-S13-H41 71°; C17-C18-C19-C20 -16° | 1.40
3: C1-C2-N3-C4 76°; C2-N3-C5-C6 -179°; N11-C12-S13-H41 -167°; C17-C18-C19-C20 160° | 2.69
4: C1-C2-N3-C4 -57°; C2-N3-C5-C6 175°; N11-C12-S13-H41 163°; C17-C18-C19-C20 162° | 3.25